Bonds broken and formed (calculated, isolated molecules, 298.15 K, bond dissociation enthalpies in kJ/mol, ±2 kJ/mol)

CC(=O)CC(N)=S + BrBr (bromine) -> CC(=O)Br + NC(=S)CBr: ΔH -37 kJ/mol
  broken: C-C in CC(=O)CC(N)=S 315, Br-Br in BrBr (bromine) 192
  formed: C-Br in CC(=O)Br 290, C-Br in NC(=S)CBr 254